Vibrations, calculated (gas phase, harmonic)

C[C@](O)(C#N)C=O, C4H5NO2

Harmonic vibrations (cm^-1): 95, 176, 185, 239, 301, 341, 375, 448, 508, 564, 620, 823, 910, 933, 1011, 1125, 1187, 1248, 1372, 1413, 1425, 1492, 1503, 1786, 2283, 3004, 3055, 3143, 3156, 3708
Zero-point energy: 54.9 kcal/mol
Entropy at 298.15 K (vibrations below 60 cm^-1 counted as 60): 351.1 J/(mol K)
Rotational constants (GHz): 3.735, 2.235, 1.931

C[C@](O)(C#N)CC#N, C5H6N2O

Harmonic vibrations (cm^-1): 77, 118, 178, 188, 245, 324, 363, 388, 396, 414, 488, 580, 633, 733, 892, 929, 989, 993, 1103, 1169, 1216, 1294, 1321, 1396, 1426, 1465, 1492, 1506, 2287, 2300, 3060, 3075, 3131, 3149, 3159, 3785
Zero-point energy: 66.1 kcal/mol
Entropy at 298.15 K (vibrations below 60 cm^-1 counted as 60): 375.0 J/(mol K)
Rotational constants (GHz): 2.810, 1.740, 1.382

C[C@](O)(C#N)CO, C4H7NO2

Harmonic vibrations (cm^-1): 111, 171, 189, 229, 258, 357, 372, 413, 462, 515, 582, 635, 728, 905, 951, 998, 1090, 1122, 1156, 1234, 1280, 1365, 1401, 1420, 1429, 1490, 1500, 1506, 2278, 3050, 3058, 3126, 3146, 3152, 3769, 3815
Zero-point energy: 70.4 kcal/mol
Entropy at 298.15 K (vibrations below 60 cm^-1 counted as 60): 355.9 J/(mol K)
Rotational constants (GHz): 2.940, 2.656, 1.921

C[C@](O)(C#N)S(C)(=O)=O, C4H7NO3S

Harmonic vibrations (cm^-1): 66, 127, 174, 188, 208, 230, 255, 292, 318, 363, 408, 437, 451, 493, 545, 582, 645, 776, 852, 971, 978, 984, 1119, 1148, 1180, 1204, 1353, 1375, 1402, 1412, 1456, 1465, 1496, 1499, 2298, 3060, 3065, 3149, 3164, 3172, 3186, 3751
Zero-point energy: 73.3 kcal/mol
Entropy at 298.15 K (vibrations below 60 cm^-1 counted as 60): 406.1 J/(mol K)
Rotational constants (GHz): 1.945, 1.351, 1.193

C[C@](O)(C#N)[N+](=O)[O-], C3H4N2O3

Harmonic vibrations (cm^-1): 50, 140, 176, 222, 278, 317, 373, 424, 450, 477, 605, 617, 739, 822, 879, 996, 1088, 1192, 1267, 1376, 1400, 1435, 1492, 1495, 1640, 2292, 3075, 3164, 3186, 3751
Zero-point energy: 50.6 kcal/mol
Entropy at 298.15 K (vibrations below 60 cm^-1 counted as 60): 367.6 J/(mol K)
Rotational constants (GHz): 2.669, 1.887, 1.774